Bond lengths and angles (calculated, gas phase, atoms numbered as in the SMILES, hydrogens last)

**C=C(OC)N(C(=O)Nc1ccnc(SC)c1)c1cccc(OC)c1**

| bond | length (Å) |
| --- | --- |
| C1=C2 | 1.333 |
| C2-O3 | 1.352 |
| O3-C4 | 1.418 |
| C2-N5 | 1.416 |
| N5-C6 | 1.394 |
| C6=O7 | 1.211 |
| C6-N8 | 1.375 |
| N8-C9 | 1.393 |
| C9:C10 | 1.400 |
| C10:C11 | 1.383 |
| C11:N12 | 1.340 |
| N12:C13 | 1.330 |
| C13-S14 | 1.761 |
| S14-C15 | 1.796 |
| C13:C16 | 1.394 |
| N5-C17 | 1.424 |
| C17:C18 | 1.389 |
| C18:C19 | 1.395 |
| C19:C20 | 1.383 |
| C20:C21 | 1.398 |
| C21-O22 | 1.355 |
| O22-C23 | 1.416 |
| C21:C24 | 1.390 |
| C16:C9 | 1.390 |
| C24:C17 | 1.398 |
| C1-H25 | 1.077 |
| C1-H26 | 1.077 |
| C4-H27 | 1.084 |
| C4-H28 | 1.091 |
| C4-H29 | 1.090 |
| N8-H30 | 1.006 |
| C10-H31 | 1.075 |
| C11-H32 | 1.082 |
| C15-H33 | 1.087 |
| C15-H34 | 1.085 |
| C15-H35 | 1.085 |
| C16-H36 | 1.083 |
| C18-H37 | 1.081 |
| C19-H38 | 1.081 |
| C20-H39 | 1.080 |
| C23-H40 | 1.091 |
| C23-H41 | 1.091 |
| C23-H42 | 1.084 |
| C24-H43 | 1.079 |

| angle | value (degrees) |
| --- | --- |
| C1-C2-O3 | 127.3 |
| C1-C2-N5 | 121.9 |
| O3-C2-N5 | 110.8 |
| C2-O3-C4 | 115.6 |
| C2-N5-C6 | 115.7 |
| C2-N5-C17 | 118.3 |
| C6-N5-C17 | 125.1 |
| N5-C6-O7 | 121.3 |
| N5-C6-N8 | 114.0 |
| O7-C6-N8 | 124.7 |
| C6-N8-C9 | 127.1 |
| N8-C9-C10 | 124.3 |
| N8-C9-C16 | 117.3 |
| C10-C9-C16 | 118.3 |

**CC(=O)OCc1c([N+](=O)[O-])cnc2nc(S[C@H]3C[C@H]3Cl)nnc12**

| bond | length (Å) |
| --- | --- |
| C1-C2 | 1.496 |
| C2=O3 | 1.203 |
| C2-O4 | 1.355 |
| O4-C5 | 1.431 |
| C5-C6 | 1.505 |
| C6:C7 | 1.369 |
| C7-N8 | 1.462 |
| N8=O9 | 1.220 |
| N8-O10 | 1.223 |
| C7:C11 | 1.413 |
| C11:N12 | 1.310 |
| N12:C13 | 1.357 |
| C13:N14 | 1.350 |
| N14:C15 | 1.308 |
| C15-S16 | 1.742 |
| S16-C17 | 1.764 |
| C17-C18 | 1.512 |
| C18-C19 | 1.492 |
| C19-Cl20 | 1.745 |
| C15:N21 | 1.381 |
| N21:N22 | 1.286 |
| N22:C23 | 1.367 |
| C23:C6 | 1.416 |
| C23:C13 | 1.408 |
| C19-C17 | 1.502 |
| C1-H24 | 1.084 |
| C1-H25 | 1.089 |
| C1-H26 | 1.087 |
| C5-H27 | 1.085 |
| C5-H28 | 1.086 |
| C11-H29 | 1.083 |
| C17-H30 | 1.080 |
| C18-H31 | 1.079 |
| C18-H32 | 1.080 |
| C19-H33 | 1.078 |

| angle | value (degrees) |
| --- | --- |
| C1-C2-O3 | 126.6 |
| C1-C2-O4 | 110.8 |
| O3-C2-O4 | 122.6 |
| C2-O4-C5 | 114.5 |
| O4-C5-C6 | 111.0 |
| C5-C6-C7 | 124.0 |
| C5-C6-C23 | 121.4 |
| C7-C6-C23 | 114.5 |
| C6-C7-N8 | 121.3 |
| C6-C7-C11 | 122.0 |
| N8-C7-C11 | 116.7 |
| C7-N8-O9 | 117.5 |
| C7-N8-O10 | 116.7 |
| O9-N8-O10 | 125.8 |

**C=C[C@H](OC/C=C/P(C)C)N(C)C**

| bond | length (Å) |
| --- | --- |
| C1=C2 | 1.331 |
| C2-C3 | 1.500 |
| C3-O4 | 1.413 |
| O4-C5 | 1.414 |
| C5-C6 | 1.500 |
| C6=C7 | 1.335 |
| C7-P8 | 1.811 |
| P8-C9 | 1.841 |
| P8-C10 | 1.839 |
| C3-N11 | 1.455 |
| N11-C12 | 1.454 |
| N11-C13 | 1.450 |
| C1-H14 | 1.080 |
| C1-H15 | 1.083 |
| C2-H16 | 1.083 |
| C3-H17 | 1.095 |
| C5-H18 | 1.091 |
| C5-H19 | 1.094 |
| C6-H20 | 1.086 |
| C7-H21 | 1.089 |
| C9-H22 | 1.089 |
| C9-H23 | 1.092 |
| C9-H24 | 1.090 |
| C10-H25 | 1.090 |
| C10-H26 | 1.089 |
| C10-H27 | 1.091 |
| C12-H28 | 1.089 |
| C12-H29 | 1.087 |
| C12-H30 | 1.098 |
| C13-H31 | 1.090 |
| C13-H32 | 1.089 |
| C13-H33 | 1.099 |

| angle | value (degrees) |
| --- | --- |
| C1-C2-C3 | 122.9 |
| C2-C3-O4 | 106.3 |
| C2-C3-N11 | 115.1 |
| O4-C3-N11 | 109.8 |
| C3-O4-C5 | 112.8 |
| O4-C5-C6 | 113.2 |
| C5-C6-C7 | 125.0 |
| C6-C7-P8 | 122.1 |
| C7-P8-C9 | 98.8 |
| C7-P8-C10 | 99.0 |
| C9-P8-C10 | 98.1 |
| C3-N11-C12 | 113.5 |
| C3-N11-C13 | 112.0 |
| C12-N11-C13 | 111.3 |

**COc1c(O)nsc1/C=N/c1oc(CN)nc1NN**

| bond | length (Å) |
| --- | --- |
| C1-O2 | 1.431 |
| O2-C3 | 1.355 |
| C3:C4 | 1.428 |
| C4-O5 | 1.348 |
| C4:N6 | 1.304 |
| N6:S7 | 1.659 |
| S7:C8 | 1.715 |
| C8-C9 | 1.442 |
| C9=N10 | 1.290 |
| N10-C11 | 1.348 |
| C11:O12 | 1.393 |
| O12:C13 | 1.346 |
| C13-C14 | 1.497 |
| C14-N15 | 1.447 |
| C13:N16 | 1.296 |
| N16:C17 | 1.383 |
| C17-N18 | 1.376 |
| N18-N19 | 1.418 |
| C8:C3 | 1.374 |
| C17:C11 | 1.367 |
| C1-H20 | 1.088 |
| C1-H21 | 1.085 |
| C1-H22 | 1.091 |
| O5-H23 | 0.963 |
| C9-H24 | 1.088 |
| C14-H25 | 1.091 |
| C14-H26 | 1.091 |
| N15-H27 | 1.011 |
| N15-H28 | 1.011 |
| N18-H29 | 1.008 |
| N19-H30 | 1.015 |
| N19-H31 | 1.010 |

| angle | value (degrees) |
| --- | --- |
| C1-O2-C3 | 114.2 |
| O2-C3-C4 | 126.3 |
| O2-C3-C8 | 123.9 |
| C4-C3-C8 | 109.7 |
| C3-C4-O5 | 121.5 |
| C3-C4-N6 | 116.8 |
| O5-C4-N6 | 121.7 |
| C4-N6-S7 | 109.7 |
| N6-S7-C8 | 94.8 |
| S7-C8-C9 | 124.1 |
| S7-C8-C3 | 109.0 |
| C9-C8-C3 | 126.9 |
| C8-C9-N10 | 119.7 |
| C9-N10-C11 | 121.2 |

**COc1c(O)nsc1/C=N\c1oc(CN)nc1NN**

| bond | length (Å) |
| --- | --- |
| C1-O2 | 1.430 |
| O2-C3 | 1.355 |
| C3:C4 | 1.423 |
| C4-O5 | 1.347 |
| C4:N6 | 1.303 |
| N6:S7 | 1.652 |
| S7:C8 | 1.726 |
| C8-C9 | 1.458 |
| C9=N10 | 1.289 |
| N10-C11 | 1.338 |
| C11:O12 | 1.396 |
| O12:C13 | 1.343 |
| C13-C14 | 1.496 |
| C14-N15 | 1.447 |
| C13:N16 | 1.298 |
| N16:C17 | 1.379 |
| C17-N18 | 1.373 |
| N18-N19 | 1.416 |
| C8:C3 | 1.384 |
| C17:C11 | 1.372 |
| C1-H20 | 1.085 |
| C1-H21 | 1.091 |
| C1-H22 | 1.088 |
| O5-H23 | 0.963 |
| C9-H24 | 1.084 |
| C14-H25 | 1.091 |
| C14-H26 | 1.091 |
| N15-H27 | 1.012 |
| N15-H28 | 1.011 |
| N18-H29 | 1.007 |
| N19-H30 | 1.011 |
| N19-H31 | 1.015 |

| angle | value (degrees) |
| --- | --- |
| C1-O2-C3 | 114.1 |
| O2-C3-C4 | 125.1 |
| O2-C3-C8 | 123.9 |
| C4-C3-C8 | 110.9 |
| C3-C4-O5 | 121.6 |
| C3-C4-N6 | 116.4 |
| O5-C4-N6 | 122.0 |
| C4-N6-S7 | 109.9 |
| N6-S7-C8 | 95.4 |
| S7-C8-C9 | 132.9 |
| S7-C8-C3 | 107.4 |
| C9-C8-C3 | 119.7 |
| C8-C9-N10 | 133.9 |
| C9-N10-C11 | 129.3 |

**N#CCC(=O)c1cccc(N)c1**

| bond | length (Å) |
| --- | --- |
| N1#C2 | 1.156 |
| C2-C3 | 1.460 |
| C3-C4 | 1.533 |
| C4=O5 | 1.211 |
| C4-C6 | 1.486 |
| C6:C7 | 1.394 |
| C7:C8 | 1.391 |
| C8:C9 | 1.386 |
| C9:C10 | 1.400 |
| C10-N11 | 1.391 |
| C10:C12 | 1.391 |
| C12:C6 | 1.395 |
| C3-H13 | 1.087 |
| C3-H14 | 1.090 |
| C7-H15 | 1.080 |
| C8-H16 | 1.080 |
| C9-H17 | 1.082 |
| N11-H18 | 1.006 |
| N11-H19 | 1.006 |
| C12-H20 | 1.082 |

| angle | value (degrees) |
| --- | --- |
| N1-C2-C3 | 179.7 |
| C2-C3-C4 | 112.9 |
| C3-C4-O5 | 118.6 |
| C3-C4-C6 | 119.0 |
| O5-C4-C6 | 122.4 |
| C4-C6-C7 | 122.2 |
| C4-C6-C12 | 117.4 |
| C7-C6-C12 | 120.4 |
| C6-C7-C8 | 119.0 |
| C7-C8-C9 | 120.7 |
| C8-C9-C10 | 120.6 |
| C9-C10-N11 | 120.4 |
| C9-C10-C12 | 118.7 |
| N11-C10-C12 | 120.8 |